# Conformers (calculated, gas phase, atoms numbered as in the SMILES, hydrogens last, ±0.4 kJ/mol)

## O=C(Nc1nnno1)c1cnccn1

| conformer | shape | relative energy (kJ/mol) |
| --- | --- | --- |
| 1 | O1-C2-N3-C4 0°; C2-N3-C4-N5 180°; O1-C2-C9-C10 0° | 0.0 |
| 2 | O1-C2-N3-C4 0°; C2-N3-C4-N5 -1°; O1-C2-C9-C10 0° | 7.0 |
| 3 | O1-C2-N3-C4 160°; C2-N3-C4-N5 164°; O1-C2-C9-C10 -33° | 25.5 |

## O=C(O[C@@H]1CCNC1)[C@@H]1C[C@@H]2CNCC[C@@H]2CO1

| conformer | shape | relative energy (kJ/mol) |
| --- | --- | --- |
| 1 | O1-C2-O3-C4 -2°; C2-O3-C4-C5 -167°; O1-C2-C9-C10 -46°; C2 on C9 axial; C12 on C11 axial; C15 on C16 equatorial; C10 on C11 equatorial; C17 on C16 axial | 0.0 |
| 2 | O1-C2-O3-C4 0°; C2-O3-C4-C5 65°; O1-C2-C9-C10 -47°; C2 on C9 axial; C12 on C11 axial; C15 on C16 equatorial; C10 on C11 equatorial; C17 on C16 axial; hydrogen bond N7-H···O1 2.27 Å | 7.3 |
| 3 | O1-C2-O3-C4 -1°; C2-O3-C4-C5 -78°; O1-C2-C9-C10 -71° | 10.0 |
| 4 | O1-C2-O3-C4 -1°; C2-O3-C4-C5 -172°; O1-C2-C9-C10 111° | 21.3 |